# Bonds broken and formed (calculated, isolated molecules, 298.15 K, bond dissociation enthalpies in kJ/mol, from a machine-learned potential, ±2 kJ/mol)

COc1ccc(C(F)(F)F)cc1 + ammonia (N) -> NC(F)(F)F + anisole (COc1ccccc1); broken C-C in COc1ccc(C(F)(F)F)cc1 469.6, N-H in ammonia (N) 448.6; formed C-N in NC(F)(F)F 436.3, C-H in anisole (COc1ccccc1) 475.5; ΔH 918.2 - 911.8 = 6.4 kJ/mol